Isomers, calculated (gas phase, 298.15 K)

**C6H10N2O3 (±0.02 eV)**

isomer,ΔH relative to the lowest isomer listed (eV)
O=C(O)[C@H]1NCC[C@@H]1/C=N/O,2.225
C=CCOC(=O)NCC(N)=O,0.588
CC(=O)NCC(=O)CC(N)=O,0.000
CC[C@H]1CC(=O)N([N+](=O)[O-])C1,4.023
O=C(CC1CC1)NC[N+](=O)[O-],4.066
COC[C@H]1NC(=O)[C@H]1C(N)=O,1.161
CN(C)COC(=O)[C@H](O)C#N,1.828
CC(=O)CN(C)/C=C/[N+](=O)[O-],4.486
C=C[C@H](CN)O/C=C/[N+](=O)[O-],5.337
NC/C=C/C(=O)OCC(N)=O,0.936
C=CCOC(=O)[C@H](N)C(N)=O,0.947
NC[C@H]1C[C@H](C(N)=O)OC1=O,0.099

**C7H13BO2S (±0.009 eV)**

isomer,ΔH relative to the lowest isomer listed (eV)
OB(O)[C@H]1CS[C@H]2CCC[C@H]21,0.141
OB(O)[C@H]1CS[C@@H]2CCC[C@@H]21,0.000
OB(O)[C@H]1CS[C@H]2CCC[C@@H]21,0.421

**C11H9NO2 (±0.01 eV)**

isomer,ΔH relative to the lowest isomer listed (eV)
N#C[C@H]1COC(=O)[C@@H]1c1ccccc1,0.000
N#C[C@H]1COC(=O)[C@H]1c1ccccc1,0.047

**C11H14F3NS (±0.011 eV)**

isomer,ΔH relative to the lowest isomer listed (eV)
FC(F)(F)C#C[C@H]1CC[C@@H]2SCNC[C@@H]2C1,0.047
FC(F)(F)C#C[C@H]1CC[C@@H]2SCNC[C@H]2C1,0.000
FC(F)(F)C#C[C@H]1CC[C@H]2SCNC[C@@H]2C1,0.387
FC(F)(F)C#C[C@H]1CC[C@H]2SCNC[C@H]2C1,0.367

**C19H33NO (±0.013 eV)**

isomer,ΔH relative to the lowest isomer listed (eV)
CCO[C@]12CCC[C@H](/C=C\[C@@H]3CCCCN3)C[C@@H]1CCC2,0.042
CCO[C@]12CCC[C@H](/C=C/[C@H]3CCCCN3)C[C@H]1CCC2,0.000
CCO[C@]12CCC[C@H](/C=C\[C@H]3CCCCN3)C[C@@H]1CCC2,0.019
CCO[C@]12CCC[C@H](/C=C/[C@@H]3CCCCN3)C[C@@H]1CCC2,0.070

**C7H12F2N2O4S (±0.011 eV)**

isomer,ΔH relative to the lowest isomer listed (eV)
CC[C@H](OC(=O)N1C[C@@H]1S(N)(=O)=O)C(F)F,0.000
CC[C@H](OC(=O)N1C[C@H]1S(N)(=O)=O)C(F)F,0.011